Calculated tautomers (gas phase, 298.15 K, machine-learned potential, ±0.016 eV):

tautomer A,tautomer B,ΔH (A to B) (eV),ΔG (A to B) (eV)
COOC(C)CC(=O)O,COOC(C)C=C(O)O,0.930,0.963
NCOC(=O)C(N)Cl,NCOC(O)=C(N)Cl,1.066,1.087
NCOC(=O)C(N)Cl,N=C(Cl)C(O)OCN,0.845,0.842
ON=Cc1c[nH]cn1,O=NCc1c[nH]cn1,0.840,0.792
ON=Cc1c[nH]cn1,ON=Cc1cnc[nH]1,-0.049,-0.047
ON=Cc1c[nH]cn1,ONC=C1C=NC=N1,0.597,0.615
ON=Cc1c[nH]cn1,O=NCc1cnc[nH]1,0.871,0.824
O=NOc1ccc(S)o1,O=NOC1=CCC(=S)O1,0.187,0.200
CP(C)(=O)C=CCC=O,CP(C)(=O)C=CC=CO,0.124,0.116
O=CCOC(=O)CS,O=CCOC(O)C=S,1.175,1.197
O=CCOC(=O)CS,OC=COC(O)=CS,1.180,1.188
O=CCOC(=O)CS,O=C(CS)OC=CO,0.310,0.301
O=CCOC(=O)CS,O=CCOC(O)=CS,1.030,1.049
O=CC1CCCC(S)N1,OC=C1CCCC(S)N1,0.227,0.209
FC(F)(F)OCC=S,FC(F)(F)OC=CS,-0.168,-0.155